**Bond strengths (calculated, isolated molecules, 298.15 K, from a machine-learned potential, ±2 kJ/mol)**

**CCC(C)(C)S(C)(=O)=O**

bond,radicals formed,bond dissociation enthalpy (kJ/mol)
C-S,CCC(C)(C)[S](=O)=O + [CH3],288.6
C-S,CC[C](C)C + C[S](=O)=O,292.8
C-C,[CH2]C + C[C](C)S(C)(=O)=O,357.3
C-C,CC[C](C)S(C)(=O)=O + [CH3],362.0
C-C,[CH3] + [CH2]C(C)(C)S(C)(=O)=O,366.8
C-H,C[CH]C(C)(C)S(C)(=O)=O + [H],403.2
C-H,[CH2]C(C)(CC)S(C)(=O)=O + [H],420.6
C-H,[CH2]CC(C)(C)S(C)(=O)=O + [H],423.1
C-H,[CH2]S(=O)(=O)C(C)(C)CC + [H],435.5

**CCC(C)(C)S(C)=O**

bond,radicals formed,bond dissociation enthalpy (kJ/mol)
C-S,CC[C](C)C + C[S]=O,217.3
C-S,CCC(C)(C)[S]=O + [CH3],221.5
C-C,[CH2]C + C[C](C)S(C)=O,352.6
C-C,CC[C](C)S(C)=O + [CH3],358.3
C-C,[CH3] + [CH2]C(C)(C)S(C)=O,361.6
C-H,C[CH]C(C)(C)S(C)=O + [H],400.9
C-H,[CH2]C(C)(CC)S(C)=O + [H],416.0
C-H,[CH2]S(=O)C(C)(C)CC + [H],417.0
C-H,[CH2]CC(C)(C)S(C)=O + [H],422.3

**CCC(C)(C)[SiH3]**

bond,radicals formed,bond dissociation enthalpy (kJ/mol)
C-Si,CC[C](C)C + [SiH3],332.3
C-C,[CH2]C + C[C](C)[SiH3],339.6
C-C,CC[C](C)[SiH3] + [CH3],346.5
C-C,[CH3] + [CH2]C(C)(C)[SiH3],360.0
Si-H,CCC(C)(C)[SiH2] + [H],386.7
C-H,C[CH]C(C)(C)[SiH3] + [H],402.3
C-H,[CH2]C(C)([SiH3])CC + [H],413.3
C-H,[CH2]CC(C)(C)[SiH3] + [H],421.7

**CCC(C)(C)c1ccc(C(F)(F)F)cc1**

bond,radicals formed,bond dissociation enthalpy (kJ/mol)
C-C,[CH2]C + C[C](C)c1ccc(C(F)(F)F)cc1,311.5
C-C,CC[C](C)c1ccc(C(F)(F)F)cc1 + [CH3],315.9
C-C,[CH3] + [CH2]C(C)(C)c1ccc(C(F)(F)F)cc1,375.9
C-H,C[CH]C(C)(C)c1ccc(C(F)(F)F)cc1 + [H],413.1
C-C,CC[C](C)C + FC(F)(F)c1cc[c]cc1,416.6
C-H,[CH2]CC(C)(C)c1ccc(C(F)(F)F)cc1 + [H],422.7
C-H,[CH2]C(C)(CC)c1ccc(C(F)(F)F)cc1 + [H],428.3
C-C,CCC(C)(C)c1cc[c]cc1 + F[C](F)F,465.8
C-H,CCC(C)(C)c1[c]cc(C(F)(F)F)cc1 + [H],468.1
C-H,CCC(C)(C)c1c[c]c(C(F)(F)F)cc1 + [H],476.0
C-F,CCC(C)(C)c1ccc([C](F)F)cc1 + [F],500.6